# Deprotonation enthalpies of COC1CCCCNC1 (calculated, gas phase, 298.15 K, ±0.5 kcal/mol)

ion formed: atom, deprotonation enthalpy (kcal/mol)
COC1CCCC[N-]C1: N, 388.1